Bond lengths and angles, computed (gas phase, atoms numbered as in the SMILES, hydrogens last)

**CN(C)c1cccc(NC(=O)c2coc(C(F)(F)F)c2)n1**

bond: length (Å)
C1-N2: 1.447
N2-C3: 1.451
N2-C4: 1.374
C4:C5: 1.409
C5:C6: 1.381
C6:C7: 1.392
C7:C8: 1.387
C8-N9: 1.402
N9-C10: 1.364
C10=O11: 1.217
C10-C12: 1.481
C12:C13: 1.360
C13:O14: 1.351
O14:C15: 1.356
C15-C16: 1.487
C16-F17: 1.335
C16-F18: 1.334
C16-F19: 1.334
C15:C20: 1.352
C8:N21: 1.334
N21:C4: 1.337
C20:C12: 1.436
C1-H22: 1.086
C1-H23: 1.096
C1-H24: 1.088
C3-H25: 1.095
C3-H26: 1.087
C3-H27: 1.084
C5-H28: 1.077
C6-H29: 1.081
C7-H30: 1.075
N9-H31: 1.006
C13-H32: 1.074
C20-H33: 1.076

angle: value (degrees)
C1-N2-C3: 116.5
C1-N2-C4: 118.4
C3-N2-C4: 118.1
N2-C4-C5: 121.8
N2-C4-N21: 116.7
C5-C4-N21: 121.4
C4-C5-C6: 118.1
C5-C6-C7: 121.2
C6-C7-C8: 115.9
C7-C8-N9: 123.8
C7-C8-N21: 124.6
N9-C8-N21: 111.6
C8-N9-C10: 128.8
N9-C10-O11: 124.7

**CN(C)c1cccc(N[C@@]2(CSC3CCSCC3)CCOC2)c1**

bond: length (Å)
C1-N2: 1.449
N2-C3: 1.448
N2-C4: 1.389
C4:C5: 1.405
C5:C6: 1.388
C6:C7: 1.388
C7:C8: 1.394
C8-N9: 1.419
N9-C10: 1.463
C10-C11: 1.537
C11-S12: 1.811
S12-C13: 1.820
C13-C14: 1.526
C14-C15: 1.523
C15-S16: 1.805
S16-C17: 1.805
C17-C18: 1.523
C10-C19: 1.529
C19-C20: 1.528
C20-O21: 1.431
O21-C22: 1.420
C8:C23: 1.393
C23:C4: 1.405
C22-C10: 1.530
C18-C13: 1.525
C1-H24: 1.097
C1-H25: 1.086
C1-H26: 1.088
C3-H27: 1.086
C3-H28: 1.097
C3-H29: 1.088
C5-H30: 1.078
C6-H31: 1.082
C7-H32: 1.079
N9-H33: 1.013
C11-H34: 1.090
C11-H35: 1.090
C13-H36: 1.095
C14-H37: 1.092
C14-H38: 1.093
C15-H39: 1.092
C15-H40: 1.089
C17-H41: 1.089
C17-H42: 1.092
C18-H43: 1.092
C18-H44: 1.091
C19-H45: 1.089
C19-H46: 1.090
C20-H47: 1.091
C20-H48: 1.091
C22-H49: 1.088
C22-H50: 1.095
C23-H51: 1.080

angle: value (degrees)
C1-N2-C3: 115.5
C1-N2-C4: 117.5
C3-N2-C4: 117.4
N2-C4-C5: 121.4
N2-C4-C23: 120.8
C5-C4-C23: 117.8
C4-C5-C6: 120.1
C5-C6-C7: 121.8
C6-C7-C8: 118.7
C7-C8-N9: 120.4
C7-C8-C23: 120.0
N9-C8-C23: 119.7
C8-N9-C10: 116.9
N9-C10-C11: 112.6

**CN(C)c1cccc(NS(=O)(=O)[C@@]23OCC[C@H]2CCC[C@@H]3S)c1**

bond: length (Å)
C1-N2: 1.450
N2-C3: 1.448
N2-C4: 1.387
C4:C5: 1.405
C5:C6: 1.387
C6:C7: 1.387
C7:C8: 1.393
C8-N9: 1.419
N9-S10: 1.645
S10=O11: 1.428
S10=O12: 1.433
S10-C13: 1.865
C13-O14: 1.400
O14-C15: 1.455
C15-C16: 1.534
C16-C17: 1.520
C17-C18: 1.516
C18-C19: 1.535
C19-C20: 1.533
C20-C21: 1.539
C21-S22: 1.821
C8:C23: 1.387
C23:C4: 1.404
C17-C13: 1.523
C21-C13: 1.533
C1-H24: 1.086
C1-H25: 1.089
C1-H26: 1.096
C3-H27: 1.096
C3-H28: 1.086
C3-H29: 1.088
C5-H30: 1.078
C6-H31: 1.081
C7-H32: 1.082
N9-H33: 1.009
C15-H34: 1.089
C15-H35: 1.088
C16-H36: 1.087
C16-H37: 1.088
C17-H38: 1.096
C18-H39: 1.088
C18-H40: 1.091
C19-H41: 1.090
C19-H42: 1.093
C20-H43: 1.090
C20-H44: 1.091
C21-H45: 1.086
S22-H46: 1.337
C23-H47: 1.075

angle: value (degrees)
C1-N2-C3: 115.9
C1-N2-C4: 117.6
C3-N2-C4: 117.5
N2-C4-C5: 121.3
N2-C4-C23: 120.1
C5-C4-C23: 118.5
C4-C5-C6: 120.1
C5-C6-C7: 121.5
C6-C7-C8: 118.5
C7-C8-N9: 117.2
C7-C8-C23: 121.1
N9-C8-C23: 121.7
C8-N9-S10: 127.3
N9-S10-O11: 109.4

**CN(C)c1cccc(NS(=O)(=O)[C@@]23OCC[C@H]2CCC[C@H]3S)c1**

bond: length (Å)
C1-N2: 1.448
N2-C3: 1.449
N2-C4: 1.389
C4:C5: 1.405
C5:C6: 1.389
C6:C7: 1.387
C7:C8: 1.391
C8-N9: 1.425
N9-S10: 1.640
S10=O11: 1.430
S10=O12: 1.431
S10-C13: 1.867
C13-O14: 1.396
O14-C15: 1.454
C15-C16: 1.538
C16-C17: 1.524
C17-C18: 1.515
C18-C19: 1.532
C19-C20: 1.535
C20-C21: 1.538
C21-S22: 1.822
C8:C23: 1.389
C23:C4: 1.404
C17-C13: 1.527
C21-C13: 1.530
C1-H24: 1.086
C1-H25: 1.088
C1-H26: 1.097
C3-H27: 1.097
C3-H28: 1.087
C3-H29: 1.088
C5-H30: 1.078
C6-H31: 1.081
C7-H32: 1.081
N9-H33: 1.015
C15-H34: 1.089
C15-H35: 1.088
C16-H36: 1.084
C16-H37: 1.088
C17-H38: 1.098
C18-H39: 1.091
C18-H40: 1.090
C19-H41: 1.090
C19-H42: 1.094
C20-H43: 1.090
C20-H44: 1.087
C21-H45: 1.093
S22-H46: 1.339
C23-H47: 1.076

angle: value (degrees)
C1-N2-C3: 115.4
C1-N2-C4: 117.5
C3-N2-C4: 117.7
N2-C4-C5: 121.3
N2-C4-C23: 120.6
C5-C4-C23: 118.1
C4-C5-C6: 120.3
C5-C6-C7: 121.5
C6-C7-C8: 118.3
C7-C8-N9: 118.9
C7-C8-C23: 121.3
N9-C8-C23: 119.7
C8-N9-S10: 123.5
N9-S10-O11: 107.5